## Bonds broken and formed, calculated (gas phase, 298.15 K, bond dissociation enthalpies in kJ/mol, machine-learned potential, ±2 kJ/mol)

CP(C)C(O)(O)CC(F)(F)F + CCl → CP(C)C + OC(O)(Cl)CC(F)(F)F
Broken: P-C in CP(C)C(O)(O)CC(F)(F)F 270, C-Cl in CCl 350
Formed: P-C in CP(C)C 311, C-Cl in OC(O)(Cl)CC(F)(F)F 329
ΔH = 620 - 640 = -20 kJ/mol

O=C1CC(c2ccccc2)CCN1Cl + ClCl → Cl + O=C1CC(c2ccccc2)C(Cl)CN1Cl
Broken: H-C in O=C1CC(c2ccccc2)CCN1Cl 421, Cl-Cl in ClCl 242
Formed: H-Cl in Cl 431, C-Cl in O=C1CC(c2ccccc2)C(Cl)CN1Cl 352
ΔH = 663 - 783 = -120 kJ/mol

CP(C)C=NOC(=O)CCl + Br → CP(C)C=NOC(=O)CBr + Cl
Broken: C-Cl in CP(C)C=NOC(=O)CCl 318, Br-H in Br 365
Formed: C-Br in CP(C)C=NOC(=O)CBr 264, Cl-H in Cl 431
ΔH = 683 - 695 = -12 kJ/mol